Conformers (computed, gas phase, atoms numbered as in the SMILES, hydrogens last, ±0.1 kcal/mol)

**CC(=O)CC[C@H](N=O)[S@@](C)=O**

| conformer | shape | relative energy (kcal/mol) |
| --- | --- | --- |
| 1 | C1-C2-C4-C5 -161°; C2-C4-C5-C6 55°; C4-C5-C6-N7 178°; C5-C6-N7-O8 -10°; C5-C6-S9-C10 177° | 0.00 |
| 2 | C1-C2-C4-C5 -178°; C2-C4-C5-C6 -69°; C4-C5-C6-N7 -79°; C5-C6-N7-O8 -2°; C5-C6-S9-C10 -79° | 0.76 |
| 3 | C1-C2-C4-C5 175°; C2-C4-C5-C6 -70°; C4-C5-C6-N7 -80°; C5-C6-N7-O8 108°; C5-C6-S9-C10 -87° | 0.91 |
| 4 | C1-C2-C4-C5 -161°; C2-C4-C5-C6 95°; C4-C5-C6-N7 65°; C5-C6-N7-O8 159°; C5-C6-S9-C10 -65° | 1.19 |
| 5 | C1-C2-C4-C5 175°; C2-C4-C5-C6 -66°; C4-C5-C6-N7 -64°; C5-C6-N7-O8 143°; C5-C6-S9-C10 -158° | 1.60 |

**CC(=O)CC[C@H](N=O)c1ccc(C#N)cc1**

| conformer | shape | relative energy (kcal/mol) |
| --- | --- | --- |
| 1 | C1-C2-C4-C5 -178°; C2-C4-C5-C6 61°; C4-C5-C6-N7 173°; C5-C6-N7-O8 -1°; C5-C6-C9-C10 -109° | 0.00 |
| 2 | C1-C2-C4-C5 -180°; C2-C4-C5-C6 -69°; C4-C5-C6-N7 -74°; C5-C6-N7-O8 -6°; C5-C6-C9-C10 80° | 0.45 |
| 3 | C1-C2-C4-C5 -179°; C2-C4-C5-C6 -177°; C4-C5-C6-N7 -66°; C5-C6-N7-O8 114°; C5-C6-C9-C10 63° | 0.68 |
| 4 | C1-C2-C4-C5 93°; C2-C4-C5-C6 65°; C4-C5-C6-N7 -179°; C5-C6-N7-O8 103°; C5-C6-C9-C10 69° | 0.75 |
| 5 | C1-C2-C4-C5 178°; C2-C4-C5-C6 179°; C4-C5-C6-N7 -176°; C5-C6-N7-O8 -12°; C5-C6-C9-C10 -120° | 1.54 |

**CC(=O)CC[C@H](N=O)c1ccc(N)cc1**

| conformer | shape | relative energy (kcal/mol) |
| --- | --- | --- |
| 1 | C1-C2-C4-C5 -168°; C2-C4-C5-C6 61°; C4-C5-C6-N7 173°; C5-C6-N7-O8 -8°; C5-C6-C9-C10 65° | 0.00 |
| 2 | C1-C2-C4-C5 -166°; C2-C4-C5-C6 61°; C4-C5-C6-N7 166°; C5-C6-N7-O8 114°; C5-C6-C9-C10 -117° | 0.10 |
| 3 | C1-C2-C4-C5 166°; C2-C4-C5-C6 -68°; C4-C5-C6-N7 -66°; C5-C6-N7-O8 107°; C5-C6-C9-C10 -115° | 0.22 |